A distorted molecule, calculated positions (Å), relaxed positions (Å), forces (eV/Å, ±0.009) and work on the way back, half of force times distance (eV). Atoms in the order of the SMILES, hydrogens last

# C/N=C(/C=O)Cc1ccc(C)cc1

26
positions, relaxed positions, forces, work
C 3.213 -0.071 -0.323 3.234 -0.149 -0.409 0.928 -1.515 -2.672 0.184
N 2.863 0.801 0.722 2.919 0.755 0.678 1.264 0.691 -1.129 0.044
C 1.936 0.499 1.502 1.962 0.488 1.479 -0.449 0.086 1.536 -0.024
C 1.741 1.580 2.541 1.741 1.545 2.516 0.065 0.350 0.215 -0.009
O 0.909 1.507 3.419 0.867 1.493 3.348 0.305 0.199 -0.253 0.001
C 1.123 -0.746 1.533 1.033 -0.700 1.489 -4.480 2.904 0.110 0.266
C -0.156 -0.515 0.560 -0.119 -0.503 0.532 2.433 -0.148 0.897 0.032
C -1.177 0.359 0.893 -1.176 0.346 0.867 0.175 0.124 -0.528 0.006
C -2.206 0.599 -0.043 -2.229 0.541 -0.015 1.710 -0.658 2.473 0.034
C -2.263 -0.060 -1.224 -2.262 -0.097 -1.256 0.707 -0.481 -0.743 0.021
C -3.406 0.208 -2.110 -3.401 0.133 -2.208 0.577 -2.606 -4.276 0.309
C -1.204 -0.917 -1.563 -1.207 -0.944 -1.584 0.224 0.736 1.307 -0.024
C -0.130 -1.108 -0.684 -0.147 -1.143 -0.703 0.193 -1.582 -1.180 0.037
H 2.766 0.190 -1.310 2.710 0.194 -1.302 -0.328 0.228 0.863 0.013
H 3.032 -1.159 -0.235 2.952 -1.187 -0.225 -0.360 0.423 0.515 0.011
H 4.269 -0.037 -0.619 4.301 -0.096 -0.607 0.075 0.438 0.700 -0.008
H 2.472 2.466 2.431 2.452 2.383 2.450 -0.923 -1.121 0.069 0.056
H 1.589 -1.617 1.279 1.581 -1.604 1.229 1.419 -2.100 -0.678 -0.002
H 0.608 -0.824 2.496 0.653 -0.812 2.503 0.657 -0.136 0.174 0.015
H -1.086 0.878 1.839 -1.171 0.845 1.827 -0.441 0.031 0.004 0.018
H -2.995 1.178 0.302 -3.045 1.196 0.266 -1.372 1.239 0.202 0.042
H -4.367 0.029 -1.671 -4.360 0.061 -1.696 -0.451 0.402 0.325 0.001
H -3.340 -0.637 -3.024 -3.391 -0.596 -3.016 -0.324 2.055 2.212 0.059
H -3.305 1.146 -2.683 -3.341 1.127 -2.652 -0.363 -0.171 0.657 0.018
H -1.211 -1.411 -2.485 -1.213 -1.459 -2.535 -0.064 -0.662 -1.235 0.047
H 0.688 -1.855 -0.968 0.656 -1.815 -0.978 -1.182 1.276 0.436 0.042

Sum of the work: 1.190 eV. Energy above the relaxed shape: 1.245 eV